Isomers (calculated, isolated molecules, 298.15 K):

**C11H15NO (±0.01 eV)**

isomer                   enthalpy above the lowest of these (eV)
C=C(C)/C=C/N(C)Cc1ccco1  0.000
C=C(C)/C=C\N(C)Cc1ccco1  0.262

**C11H11NO (±0.01 eV)**

isomer                          enthalpy above the lowest of these (eV)
N#C[C@@H]1C[C@H](c2ccccc2)CO1   0.000
N#C[C@@H]1C[C@@H](c2ccccc2)CO1  0.016

**C6H5NO3S (±0.02 eV)**

isomer                     enthalpy above the lowest of these (eV)
O=[N+]([O-])Oc1ccc(S)cc1   0.000
O=[N+]([O-])C(=S)Cc1ccco1  0.159

**C9H15NO2 (±0.01 eV)**

isomer                               enthalpy above the lowest of these (eV)
O=[N+]([O-])[C@@H]1CCCC[C@H]1C1CC1   0.000
O=[N+]([O-])[C@@H]1CCCC[C@@H]1C1CC1  0.076

**C3H4N2S (±0.013 eV)**

isomer          enthalpy above the lowest of these (eV)
Nc1cscn1        0.000
Cc1cnsn1        0.055
Nc1cncs1        0.269
N#C/C=N\CS      1.193
N#CN1C[C@@H]1S  1.886

**C13H12N3OPS (±0.04 eV)**

isomer                           enthalpy above the lowest of these (eV)
CP(C)c1cc2sccc2nc1Oc1ccnnc1      0.000
C[P@@](COc1ccc2nscc2c1)c1cccnn1  0.651

**C3H8O2Si (±0.007 eV)**

isomer                   enthalpy above the lowest of these (eV)
CO[C@@H]1O[C@@H]1[SiH3]  0.000
CO[C@@H]1O[C@H]1[SiH3]   0.010

**C13H19N5O4 (±0.014 eV)**

isomer                                           enthalpy above the lowest of these (eV)
NC(=O)c1nnc(N(/C=N/O)C[C@@]23CCC[C@@H]2CCOC3)o1  0.000
NC(=O)c1nnc(N(/C=N/O)C[C@@]23CCC[C@H]2CCOC3)o1   0.083
NC(=O)c1nnc(N(/C=N\O)C[C@@]23CCC[C@@H]2CCOC3)o1  0.114
NC(=O)c1nnc(N(/C=N\O)C[C@@]23CCC[C@H]2CCOC3)o1   0.214